Reaction thermochemistry, computed (gas phase, 298.15 K, machine-learned potential, ±0.03 eV):

reaction: type; ΔH (eV); ΔG (eV); log10 K
- [N-]=[N+]=NC=CCC(=O)O + C#C → O=C(O)CC=Cn1ccnn1: addition of acetylene to the azide; -2.746; -2.198; 37.1
- [N-]=[N+]=NC=CCC(=O)O + CN → CNC(=O)CC=CN=[N+]=[N-] + O: condensation of the acid with methylamine; -0.309; -0.268; 4.5
- [N-]=[N+]=NC=CCC(=O)O + C → CC(=O)O + CC=CN=[N+]=[N-]: exchange of groups with methane; 0.059; -0.055; 0.9
- [N-]=[N+]=NC=CCC(=O)O → CC=CN=[N+]=[N-] + O=C=O: loss of carbon dioxide; -0.335; -0.796; 13.5
- [N-]=[N+]=NC=CCC(=O)O + [H][H] → [N-]=[N+]=NCCCC(=O)O: hydrogenation of the C=C bond; -1.181; -0.794; 13.4
- [N-]=[N+]=NC=CCC(=O)O + Br → [N-]=[N+]=NC(Br)CCC(=O)O: addition of hydrogen bromide to the C=C bond; -0.694; -0.205; 3.5
- [N-]=[N+]=NC=CCC(=O)O + O → [N-]=[N+]=NCC(O)CC(=O)O: addition of water to the C=C bond; -0.460; 0.067; -1.1
- [N-]=[N+]=NC=CCC(=O)O + ClCl → [N-]=[N+]=NC=CC(Cl)C(=O)O + Cl: chlorination of a saturated carbon; -1.063; -1.030; 17.4
- Cc1cc(CN)on1 + ClCl → NCc1cc(CCl)no1 + Cl: chlorination of a saturated carbon; -1.098; -1.076; 18.2
- Cc1cc(CN)on1 + O[N+](=O)[O-] → Cc1noc(CN)c1[N+](=O)[O-] + O: nitration of the aromatic ring with nitric acid; -1.179; -1.089; 18.4
- Cc1cc(CN)on1 + ClCl → Cc1noc(CN)c1Cl + Cl: chlorination of the aromatic ring; -1.134; -1.114; 18.8
- Cc1cc(CN)on1 + ClCl → Cc1cc(C(N)Cl)on1 + Cl: chlorination of a saturated carbon; -1.373; -1.336; 22.6
- Cc1cc(CN)on1 + C → CN + Cc1cc(C)on1: exchange of groups with methane; 0.142; 0.059; -1.0